Reaction enthalpies from bond strengths (calculated, isolated molecules, 298.15 K, bond dissociation enthalpies in kJ/mol, ±2 kJ/mol)

C=CCC=NCC(C)=O + N (ammonia) → CC(=O)CN + C=CCC=N: ΔH 22.5 kJ/mol
  broken: C-N in C=CCC=NCC(C)=O 287.5, N-H in N (ammonia) 448.6
  formed: C-N in CC(=O)CN 337.7, N-H in C=CCC=N 375.9